Calculated bonds broken and formed (gas phase, 298.15 K, bond dissociation enthalpies in kcal/mol, ±0.5 kcal/mol):

CC(=O)NCC(=O)N(C)CCl + F (hydrogen fluoride) -> CC(=O)NCC(=O)F + CNCCl
Broken: C-N in CC(=O)NCC(=O)N(C)CCl 94.7, F-H in F (hydrogen fluoride) 136.3
Formed: C-F in CC(=O)NCC(=O)F 121.6, N-H in CNCCl 99.3
ΔH = 231.0 - 220.9 = 10.1 kcal/mol

CC(=O)NCC(=O)N(C)CF + O (water) -> CO (methanol) + CC(=O)NCC(=O)NCF
Broken: C-N in CC(=O)NCC(=O)N(C)CF 92.2, O-H in O (water) 118.6
Formed: C-O in CO (methanol) 91.8, N-H in CC(=O)NCC(=O)NCF 111.0
ΔH = 210.8 - 202.8 = 8.0 kcal/mol

CC(=O)NCC(=O)N(C)CS(C)(=O)=O + [H][H] (hydrogen) -> CC=O (acetaldehyde) + CN(CS(C)(=O)=O)C(=O)CN
Broken: C-N in CC(=O)NCC(=O)N(C)CS(C)(=O)=O 97.6, H-H in [H][H] (hydrogen) 104.1
Formed: C-H in CC=O (acetaldehyde) 89.1, N-H in CN(CS(C)(=O)=O)C(=O)CN 100.3
ΔH = 201.7 - 189.4 = 12.3 kcal/mol